## Calculated conformers (isolated molecules, atoms numbered as in the SMILES, hydrogens last, ±0.004 eV)

### O=C(O)CNc1cccc(F)c1

conformer  shape                                                                    relative energy (eV)
1          O1-C2-O3-H13 1°; O1-C2-C4-N5 10°; C2-C4-N5-C6 -163°; C4-N5-C6-C7 164°    0.000
2          O1-C2-O3-H13 1°; O1-C2-C4-N5 21°; C2-C4-N5-C6 66°; C4-N5-C6-C7 -162°     0.047
3          O1-C2-O3-H13 1°; O1-C2-C4-N5 -148°; C2-C4-N5-C6 59°; C4-N5-C6-C7 -164°   0.070
4          O1-C2-O3-H13 177°; O1-C2-C4-N5 -164°; C2-C4-N5-C6 89°; C4-N5-C6-C7 -26°  0.080
5          O1-C2-O3-H13 0°; O1-C2-C4-N5 -159°; C2-C4-N5-C6 -169°; C4-N5-C6-C7 163°  0.102

### CC(=O)Nc1cccc2cc(C)[nH]c12

conformer  shape                                                                 relative energy (eV)
1          C1-C2-N4-C5 176°; C2-N4-C5-C6 -154°; hydrogen bond N13-H···O3 1.88 Å  0.000
2          C1-C2-N4-C5 3°; C2-N4-C5-C6 97°                                       0.172
3          C1-C2-N4-C5 176°; C2-N4-C5-C6 -29°                                    0.243

### O=C(O)c1cc([C@@H]2CO2)[nH]n1

conformer  shape                                                                                   relative energy (eV)
1          O1-C2-O3-H12 -180°; O1-C2-C4-C5 0°; C5-C6-C7-C8 -119°; hydrogen bond O3-H···N11 2.11 Å  0.000
2          O1-C2-O3-H12 0°; O1-C2-C4-C5 0°; C5-C6-C7-C8 -120°                                      0.043
3          O1-C2-O3-H12 0°; O1-C2-C4-C5 180°; C5-C6-C7-C8 -121°                                    0.083
4          O1-C2-O3-H12 180°; O1-C2-C4-C5 0°; C5-C6-C7-C8 54°; hydrogen bond O3-H···N11 2.11 Å     0.111
5          O1-C2-O3-H12 0°; O1-C2-C4-C5 0°; C5-C6-C7-C8 46°                                        0.145

17
O=C(O)c1cc([C@@H]2CO2)[nH]n1 conformer 1, 0.000 eV
O 2.3432 2.4458 -1.7696
C 1.8159 2.4121 -0.6926
O 1.9125 3.4240 0.1846
C 1.0103 1.2636 -0.2194
C 0.7279 0.0613 -0.8924
C -0.0561 -0.6423 -0.0063
C -0.7158 -1.9577 -0.0709
C -2.1734 -2.0736 0.0371
O -1.3275 -2.3663 1.1544
N -0.1918 0.1375 1.0931
N 0.4536 1.3014 0.9903
H 1.4141 3.1793 0.9772
H 1.0527 -0.2266 -1.8750
H -0.1739 -2.7355 -0.5935
H -2.7603 -1.1697 0.1338
H -2.6691 -2.9327 -0.3939
H -0.6623 -0.1206 1.9432

17
O=C(O)c1cc([C@@H]2CO2)[nH]n1 conformer 2, 0.043 eV
O 1.9059 0.6916 3.0651
C 1.5506 -0.3316 2.5340
O 1.7376 -1.5453 3.0734
C 0.8682 -0.3668 1.2308
C 0.5486 0.7618 0.4481
C -0.0754 0.2370 -0.6586
C -0.6887 0.8449 -1.8513
C -2.1084 0.6390 -2.1542
O -1.0947 -0.0942 -2.8498
N -0.0905 -1.1072 -0.4832
N 0.4823 -1.5048 0.6543
H 2.1865 -1.3907 3.9138
H 0.7484 1.7916 0.6800
H -0.2057 1.7355 -2.2325
H -2.7048 0.0531 -1.4671
H -2.6342 1.3689 -2.7548
H -0.4259 -1.7828 -1.1479

17
O=C(O)c1cc([C@@H]2CO2)[nH]n1 conformer 3, 0.083 eV
O 0.7444 -1.8587 3.4219
C 0.9579 -0.9051 2.7250
O 1.7019 0.1509 3.1292
C 0.4716 -0.7042 1.3483
C 0.6932 0.4014 0.4992
C 0.0204 0.0792 -0.6563
C -0.1887 0.7860 -1.9310
C -1.5402 1.1061 -2.4013
O -0.8161 -0.0022 -2.9453
N -0.5340 -1.1384 -0.4421
N -0.2725 -1.6424 0.7638
H 1.9798 -0.0561 4.0299
H 1.2572 1.2904 0.7125
H 0.6340 1.4002 -2.2739
H -1.6825 1.9339 -3.0827
H -2.3834 0.8385 -1.7778
H -1.0428 -1.6797 -1.1194

17
O=C(O)c1cc([C@@H]2CO2)[nH]n1 conformer 4, 0.111 eV
O -1.9394 -3.0297 -0.5442
C -1.8261 -2.3449 0.4333
O -2.5281 -2.5754 1.5549
C -0.9123 -1.1815 0.5073
C -0.0506 -0.6859 -0.4873
C 0.5602 0.3963 0.1028
C 1.5502 1.3556 -0.4162
C 1.2934 2.1035 -1.6529
O 2.1721 0.9787 -1.6364
N 0.0577 0.4816 1.3618
N -0.8443 -0.4682 1.6298
H -2.2748 -1.9077 2.2076
H 0.1112 -1.0746 -1.4752
H 2.2202 1.7922 0.3171
H 0.3549 1.9407 -2.1662
H 1.7767 3.0595 -1.8045
H 0.2790 1.1597 2.0683

### CP(C)c1ccnnn1

conformer  shape             relative energy (eV)
1          C1-P2-C4-C5 130°  0.000
2          C1-P2-C4-C5 50°   0.131

17
CP(C)c1ccnnn1 conformer 1, 0.000 eV
C -2.1044 0.6304 0.6141
P -0.5981 -0.1660 1.2949
C -0.9464 -1.9041 0.8202
C 0.5653 0.2535 -0.0779
C 1.7998 0.8284 0.1690
C 2.5760 1.0931 -0.9434
N 2.1625 0.8150 -2.1806
N 0.9703 0.2647 -2.3583
N 0.1810 -0.0153 -1.3380
H -2.0138 1.7132 0.6825
H -2.9568 0.3223 1.2190
H -2.2664 0.3417 -0.4232
H -1.2030 -1.9798 -0.2353
H -0.0776 -2.5256 1.0309
H -1.7761 -2.2643 1.4275
H 2.1291 1.0537 1.1729
H 3.5585 1.5391 -0.8742

17
CP(C)c1ccnnn1 conformer 2, 0.131 eV
C -1.2541 -1.5723 -0.8816
P -1.4733 -0.3737 0.4973
C -1.8072 1.1418 -0.4915
C 0.3072 -0.0635 0.8793
C 1.2758 0.2643 -0.0599
C 2.5497 0.4592 0.4273
N 2.8400 0.3387 1.7273
N 1.8812 0.0253 2.5779
N 0.6331 -0.1745 2.1772
H -0.8709 -2.5128 -0.4889
H -0.5873 -1.2109 -1.6649
H -2.2328 -1.7649 -1.3203
H -1.7940 2.0113 0.1636
H -1.0955 1.2921 -1.3038
H -2.8071 1.0563 -0.9161
H 1.0524 0.3642 -1.1127
H 3.3831 0.7192 -0.2102

### CC(C)COC(=O)[C@@H]1CCCC[C@H]([Si](C)(C)C)C[C@@H]1Br

conformer  shape                                                                                        relative energy (eV)
1          C1-C2-C4-O5 64°; C2-C4-O5-C6 173°; C4-O5-C6-O7 6°; O5-C6-C8-C9 -179°; C12-C13-Si14-C15 177°  0.000
2          C1-C2-C4-O5 62°; C2-C4-O5-C6 -173°; C4-O5-C6-O7 -4°; O5-C6-C8-C9 15°; C12-C13-Si14-C15 56°   0.053
3          C1-C2-C4-O5 176°; C2-C4-O5-C6 177°; C4-O5-C6-O7 0°; O5-C6-C8-C9 -17°; C12-C13-Si14-C15 -63°  0.076
4          C1-C2-C4-O5 177°; C2-C4-O5-C6 -178°; C4-O5-C6-O7 -2°; O5-C6-C8-C9 82°; C12-C13-Si14-C15 57°  0.103

### CC(C)COC(=O)[C@@H]1CCCC[C@H]([Si](C)(C)C)C[C@H]1Br

conformer  shape                                                                                         relative energy (eV)
1          C1-C2-C4-O5 59°; C2-C4-O5-C6 82°; C4-O5-C6-O7 3°; O5-C6-C8-C9 -99°; C12-C13-Si14-C15 64°      0.000
2          C1-C2-C4-O5 63°; C2-C4-O5-C6 -176°; C4-O5-C6-O7 1°; O5-C6-C8-C9 -95°; C12-C13-Si14-C15 58°    0.008
3          C1-C2-C4-O5 61°; C2-C4-O5-C6 179°; C4-O5-C6-O7 1°; O5-C6-C8-C9 -98°; C12-C13-Si14-C15 -177°   0.027
4          C1-C2-C4-O5 63°; C2-C4-O5-C6 -171°; C4-O5-C6-O7 -3°; O5-C6-C8-C9 80°; C12-C13-Si14-C15 -60°   0.031
5          C1-C2-C4-O5 61°; C2-C4-O5-C6 -177°; C4-O5-C6-O7 -5°; O5-C6-C8-C9 79°; C12-C13-Si14-C15 -178°  0.039